Conformers of C[S@@](=O)CC(=O)C[C@@H](O)S(C)(=O)=O (calculated, isolated molecules, atoms numbered as in the SMILES, hydrogens last, ±0.4 kJ/mol)

{"conformer": "1", "shape": "C1-S2-C4-C5 -67°; S2-C4-C5-O6 96°; C4-C5-C7-C8 -130°; C5-C7-C8-O9 -51°; C7-C8-O9-H22 28°; hydrogen bond O9-H···O6 1.88 Å", "delta_e_kj_per_mol": 0.00}
{"conformer": "2", "shape": "C1-S2-C4-C5 -174°; S2-C4-C5-O6 -104°; C4-C5-C7-C8 42°; C5-C7-C8-O9 -60°; C7-C8-O9-H22 -23°; hydrogen bond O9-H···O3 1.71 Å", "delta_e_kj_per_mol": 2.38}
{"conformer": "3", "shape": "C1-S2-C4-C5 -167°; S2-C4-C5-O6 131°; C4-C5-C7-C8 -131°; C5-C7-C8-O9 -50°; C7-C8-O9-H22 28°; hydrogen bond O9-H···O6 1.85 Å", "delta_e_kj_per_mol": 8.32}
{"conformer": "4", "shape": "C1-S2-C4-C5 -58°; S2-C4-C5-O6 100°; C4-C5-C7-C8 -166°; C5-C7-C8-O9 81°; C7-C8-O9-H22 179°", "delta_e_kj_per_mol": 12.15}
{"conformer": "5", "shape": "C1-S2-C4-C5 70°; S2-C4-C5-O6 -6°; C4-C5-C7-C8 -131°; C5-C7-C8-O9 -51°; C7-C8-O9-H22 31°; hydrogen bond O9-H···O6 1.87 Å", "delta_e_kj_per_mol": 13.19}